Calculated geometry (gas phase, Å, at the energy minimum):

40
C17H20N2O
C 0.4128 -2.6363 0.4384
H -4.9793 0.6049 1.9550
N -0.5406 0.2682 -0.8621
C 1.5453 -0.2154 -1.7211
C -2.6564 -0.6896 -0.1421
C -1.9273 1.4302 0.7445
C 3.0373 -1.0348 -3.4095
H 2.9615 -1.6866 0.0151
C -1.6851 0.2983 -0.0532
H -0.7885 -0.7799 1.9504
H 1.3610 1.9213 -1.7412
H 2.8121 -0.1816 0.9178
C -4.0640 0.5153 1.3882
H -3.2941 2.3879 2.0947
H -2.4786 -1.5329 -0.7952
H 0.6926 -3.2258 1.3129
C -3.8424 -0.5896 0.5833
C -1.1511 3.5199 1.5261
C 2.1683 -1.2874 -2.3548
C 2.7388 1.2096 -3.2365
H 3.5165 -1.8584 -3.9233
H -1.2857 3.2865 2.5839
H 0.8497 -3.1121 -0.4385
H 2.9865 2.1966 -3.6051
H 2.6570 -1.7305 1.7496
C 0.2851 -0.6213 1.9015
C -3.1076 1.5300 1.4673
H 0.4818 0.4472 1.9893
C 2.4278 -1.1983 0.8264
H -2.0254 4.0609 1.1609
H 1.9771 -2.3087 -2.0601
N 3.3380 0.1873 -3.8534
O -0.9228 2.3488 0.7674
H -4.5850 -1.3706 0.5085
C 1.8401 1.0624 -2.1884
H -0.6715 -2.6642 0.3419
H 0.7355 -1.1241 2.7579
C 0.9073 -1.1957 0.6227
H -0.2657 4.1340 1.4010
C 0.5390 -0.3654 -0.6202
SMILES: COc1ccccc1/N=C(/c1ccncc1)C(C)(C)C